Computed molecules in contact (gas phase, best geometry found, against the relaxed molecules far apart, machine-learned potential, ±0.1 kcal/mol):

pair,interaction energy (kcal/mol),closest contact
Cl with [SiH4],-0.9,H···H 2.11 Å
N#CCCS with C=O,-5.0,H···O 2.19 Å
N=C(N)CN with c1cnc[nH]1,-10.9,N···H 1.90 Å

7
Cl and [SiH4], interaction energy -0.9 kcal/mol
Cl -2.40 -0.59 2.13
H -1.23 -0.46 1.64
Si 0.73 0.21 -0.76
H 0.60 -0.38 0.58
H 0.85 -0.87 -1.75
H 1.93 1.06 -0.79
H -0.47 1.02 -1.05

14
N#CCCS and C=O, interaction energy -5.0 kcal/mol
N -1.26 -1.24 0.84
C -1.05 -1.00 -0.27
C -0.79 -0.67 -1.67
C -0.04 0.65 -1.82
S 1.65 0.62 -1.17
H -0.20 -1.48 -2.11
H -1.74 -0.62 -2.19
H -0.60 1.46 -1.35
H 0.06 0.89 -2.88
H 1.33 0.62 0.13
C 0.65 0.18 3.14
O 1.29 0.80 2.32
H 0.88 0.27 4.21
H -0.18 -0.47 2.84

21
N=C(N)CN and c1cnc[nH]1, interaction energy -10.9 kcal/mol
N 1.23 -1.12 -0.61
C 0.12 -1.76 -0.77
N -0.05 -2.99 -1.32
C -1.15 -1.15 -0.21
N -2.32 -1.58 -0.98
H 2.02 -1.65 -0.97
H 0.70 -3.42 -1.82
H -0.99 -3.24 -1.55
H -1.01 -0.07 -0.16
H -1.26 -1.52 0.81
H -3.16 -1.47 -0.43
H -2.43 -1.00 -1.80
C 0.93 1.79 1.92
C 0.68 3.13 2.00
N 0.73 3.70 0.75
C 0.99 2.71 -0.06
N 1.13 1.53 0.59
H 0.98 1.02 2.67
H 0.49 3.72 2.88
H 1.10 2.79 -1.13
H 1.28 0.61 0.17